Reaction energies (computed, isolated molecules, 298.15 K, ±3 kJ/mol)

{"reaction": "CCc1cc(O)nc(SC)c1 + chlorine, ClCl → CCc1cc(O)nc(SCCl)c1 + hydrogen chloride, Cl", "type": "chlorination of a saturated carbon", "heat_of_reaction_kj_per_mol": -110}
{"reaction": "CCc1cc(O)nc(SC)c1 + hydrogen peroxide, OO → CCc1cc(O)nc(S(C)=O)c1 + water, O", "type": "oxidation of the sulfur atom with hydrogen peroxide", "heat_of_reaction_kj_per_mol": -206}
{"reaction": "CCc1cc(O)nc(SC)c1 + nitric acid, O[N+](=O)[O-] → CCc1cc(O)nc(SC)c1[N+](=O)[O-] + water, O", "type": "nitration of the aromatic ring with nitric acid", "heat_of_reaction_kj_per_mol": -105}
{"reaction": "CCc1cc(O)nc(SC)c1 + nitric acid, O[N+](=O)[O-] → CCc1cc(SC)nc(O)c1[N+](=O)[O-] + water, O", "type": "nitration of the aromatic ring with nitric acid", "heat_of_reaction_kj_per_mol": -112}
{"reaction": "CCc1cc(O)nc(SC)c1 + chlorine, ClCl → CSc1cc(C(C)Cl)cc(O)n1 + hydrogen chloride, Cl", "type": "chlorination of a saturated carbon", "heat_of_reaction_kj_per_mol": -122}
{"reaction": "CCc1cc(O)nc(SC)c1 + chlorine, ClCl → CCc1cc(SC)nc(O)c1Cl + hydrogen chloride, Cl", "type": "chlorination of the aromatic ring", "heat_of_reaction_kj_per_mol": -114}
{"reaction": "CCc1cc(O)nc(SC)c1 + chlorine, ClCl → CCc1cc(O)nc(SC)c1Cl + hydrogen chloride, Cl", "type": "chlorination of the aromatic ring", "heat_of_reaction_kj_per_mol": -119}
{"reaction": "CCc1cc(O)nc(SC)c1 + methane, C → ethane, CC + CSc1cc(C)cc(O)n1", "type": "exchange of groups with methane", "heat_of_reaction_kj_per_mol": 11}